## Geometry (calculated, gas phase, Å, at the energy minimum)

### C[S@@](=O)[C@H]1CC[C@@H](C2CCC2)CC1, C11H20OS

Rotational constants (GHz): 1.719, 0.340, 0.333

33
C11H20OS
H -1.4762 0.7763 2.0813
H 2.0796 -1.0378 -0.3985
C 3.0699 -0.0890 1.2900
C 4.1590 0.4129 0.3171
H -0.0947 -0.4205 -1.4942
H 2.7617 1.9394 -0.3945
O -1.7482 -2.1070 -1.3011
C -1.5093 -0.1762 1.5440
H -0.0952 -1.6118 0.7712
C -1.5741 0.9371 -0.7283
H 3.1656 0.7940 -1.6897
H 4.7004 -0.4201 -0.1285
H 4.8741 1.1452 0.6846
H 3.2379 -1.0304 1.8091
H 0.4562 -0.7498 2.2045
C -4.1237 -1.0009 -1.4945
C 0.6432 0.3587 0.3597
H 0.6698 1.3301 0.8751
H -2.1007 0.9778 -1.6830
H -3.2807 0.4913 0.5263
H -1.6003 1.9513 -0.3174
C 3.0313 0.9050 -0.6159
H -2.0288 -0.8871 2.1894
C 2.0721 -0.0683 0.1083
H -4.4956 -1.8822 -2.0106
C -2.3175 0.0428 0.2644
H 0.3711 1.2787 -1.5711
H -3.7205 -0.2943 -2.2164
S -2.8156 -1.5829 -0.4093
H 2.8101 0.6803 2.0197
H -4.9190 -0.5525 -0.9023
C -0.0827 -0.6346 1.2618
C -0.1193 0.5246 -0.9514

### C[S@@](=O)[C@H]1CC[C@@H](CN)CC1, C8H17NOS

Rotational constants (GHz): 1.943, 0.508, 0.486

28
C8H17NOS
H 0.7507 -0.1005 -1.3889
C 0.3851 0.0811 1.3644
C 1.0787 1.0402 0.4064
C 0.5534 0.9061 -1.0137
S 2.8916 0.9710 0.5258
H -0.7651 -1.6188 -0.5975
H -1.3072 1.3428 1.7458
H -1.1259 2.2092 -0.7295
C -1.7130 0.2524 -0.0601
H -3.5580 -1.7038 0.2415
H 0.7763 0.1988 2.3766
H 2.8192 -0.7383 -1.1424
O 3.4179 1.9029 -0.5042
H 2.6819 -1.4229 0.5162
C -0.9527 1.1703 -1.0215
H 0.8948 2.0661 0.7464
C 3.1715 -0.6843 -0.1154
H 1.0762 1.6047 -1.6664
H -2.5901 -2.9748 -0.0378
H -2.1096 -1.1522 -1.6248
C -1.7643 -1.1811 -0.5840
H 4.2479 -0.8334 -0.0888
H -1.3442 1.0577 -2.0347
N -2.5959 -2.0157 0.2806
H -2.7497 0.6033 -0.0104
H -1.6272 -0.3703 2.0016
C -1.1219 0.3407 1.3499
H 0.5796 -0.9511 1.0648

### C[S@@](=O)[C@H]1CC[C@@H](CO)CC1, C8H16O2S

Rotational constants (GHz): 1.780, 0.530, 0.514

27
C8H16O2S
H 0.2205 -1.9449 1.7439
H -0.8855 0.0035 -1.9153
S 0.6839 -2.4557 -1.0210
H 0.6690 0.4135 -1.2157
C -1.0468 1.2340 -0.1668
O 1.9870 -1.8254 -1.3577
H -1.0396 2.1489 1.7668
C -0.3571 0.1318 -0.9708
H 1.3710 2.1395 2.1472
H 1.6430 1.4026 0.5617
H -1.4466 -0.1882 2.1688
H 1.7276 3.6780 0.3995
C 0.2854 -1.0038 1.1945
H -2.1006 0.9723 -0.0356
C -0.3231 -1.1793 -0.1964
H 0.0682 0.2314 2.9469
H -1.3267 -1.6107 -0.1109
O 0.8484 3.3167 0.5172
C -0.4246 1.4342 1.2141
H -1.2713 -2.8448 -2.3437
H -0.1696 -1.6407 -3.0985
H 1.3480 -0.7790 1.0789
C -0.4124 0.1084 1.9740
C -0.2367 -2.5810 -2.5581
H -1.0138 2.1694 -0.7236
H 0.2366 -3.3715 -3.1343
C 0.9656 2.0407 1.1351

### C[S@@](=O)[C@H]1CC[C@H](CO)CC1, C8H16O2S

Rotational constants (GHz): 2.531, 0.434, 0.389

27
C8H16O2S
H -0.2620 2.0524 0.8933
C 1.6432 2.6337 0.1755
H 2.0029 2.9769 1.1503
H -1.8671 0.3856 -0.2780
H 0.3669 -1.7049 -0.3851
C -0.4469 -1.1722 0.1185
H 1.9821 -0.0031 0.7612
C -0.9866 -0.0494 -0.7600
H 1.4364 0.8285 2.2097
S -1.7170 -2.4216 0.4767
C 1.1055 0.4418 1.2439
H -1.3053 -0.4293 -1.7313
H -2.4538 -4.0148 -1.0829
H -2.1210 -2.4637 -1.8903
C 0.0723 1.0336 -0.9580
C -1.7638 -3.1778 -1.1516
C 0.5778 1.5778 0.3736
H 1.7472 4.3909 -0.6631
H -0.8011 -0.2052 2.0001
O -1.0867 -3.4246 1.3719
H -0.3292 1.8462 -1.5613
O 1.0790 3.7130 -0.5578
H 0.9202 0.6120 -1.5091
H -0.7647 -3.5356 -1.3942
H 2.4910 2.2001 -0.3673
H 0.4334 -1.4557 2.0584
C 0.0472 -0.6345 1.4570

### C[S@@](=O)[C@H]1CC[C@@H](Cc2ccccc2)CC1, C14H20OS

Rotational constants (GHz): 1.231, 0.202, 0.193

36
C14H20OS
H 0.4085 1.1322 -2.1545
C 1.8296 -0.4872 -2.0560
H 0.4129 1.2720 0.4136
H -3.8482 0.9179 3.3121
C 1.8553 -0.3342 0.4654
H -2.5694 1.6659 1.3390
H 3.5959 -0.5170 -0.8255
C 2.6139 -0.0373 -0.8272
H -4.1000 -3.0181 1.6473
H 1.8110 -1.5806 -2.0494
H 4.0681 1.5041 1.1213
O 3.5060 1.9542 -2.3599
C -4.0523 -1.1017 2.6153
C -2.9019 0.6377 1.4073
C -0.3455 -0.3365 -0.7803
H -4.6147 -1.4309 3.4773
H -0.1318 -0.3441 -2.9291
H 2.3599 -0.1718 -2.9537
H -2.8261 -2.2638 -0.3231
C -3.6224 0.2164 2.5212
S 2.9579 1.7530 -0.9940
H 2.3823 0.0721 1.3309
H -1.7575 1.2811 -0.8601
C 4.3687 1.7955 0.1169
C 0.4167 0.1776 0.4373
H 1.8460 -1.4201 0.5952
C -3.7613 -1.9933 1.5868
C -2.6008 -0.2460 0.3723
C -1.7837 0.1892 -0.8130
H 4.7311 2.8201 0.1216
C -3.0423 -1.5664 0.4770
H -2.2603 -0.1575 -1.7335
H -0.3859 -1.4317 -0.7187
C 0.3995 0.0415 -2.0567
H 5.1332 1.1288 -0.2779
H -0.0923 -0.1210 1.3548

### C[S@@](=O)[C@H]1CC[C@@H](O)CC1, C7H14O2S

Rotational constants (GHz): 2.372, 0.678, 0.598

24
C7H14O2S
H -0.9707 0.3641 -2.0958
S -2.2245 0.9303 0.3854
H 0.9924 -3.1367 -1.2134
H -1.0845 -1.1431 -1.1935
H 0.9257 -1.1842 -2.6415
H 2.2046 0.2615 0.6016
C 0.1738 -0.2649 1.1025
O 1.0016 -2.6466 -0.3887
O -2.7612 1.6844 -0.7759
H 0.2036 0.2986 2.0352
C 0.9318 -0.6031 -1.7161
H -1.4155 1.6956 2.5147
H 2.6813 -1.5583 -0.9051
C -0.4936 0.5413 -0.0064
H 1.5098 0.3032 -1.9179
H -1.2959 2.9490 1.2299
C 1.5989 -0.6426 0.7003
H 0.0058 1.5064 -0.1462
H 2.0545 -1.2615 1.4728
C 1.6378 -1.3916 -0.6201
C -1.9051 2.1555 1.6593
C -0.4933 -0.2325 -1.3205
H -0.4038 -1.1736 1.2830
H -2.8737 2.5490 1.9563